Computed conformers of COC(=O)[C@H]1C(=O)N[C@H]1c1ccco1 (isolated molecules, atoms numbered as in the SMILES, hydrogens last, ±0.1 kcal/mol)

conformer	shape	relative energy (kcal/mol)
1	C1-O2-C3-O4 2°; O2-C3-C5-C6 -17°; N8-C9-C10-C11 20°	0.00
2	C1-O2-C3-O4 -2°; O2-C3-C5-C6 172°; N8-C9-C10-C11 31°	0.07
3	C1-O2-C3-O4 2°; O2-C3-C5-C6 5°; N8-C9-C10-C11 -134°	0.76
4	C1-O2-C3-O4 3°; O2-C3-C5-C6 -28°; N8-C9-C10-C11 -175°	1.03